Proton affinities of CC(N)C(=O)NCCO (computed, isolated molecules, 298.15 K, ±0.5 kcal/mol):

ion formed,atom,proton affinity (kcal/mol)
CC(N)C(=[OH+])NCCO,O,226.0
CC([NH3+])C(=O)NCCO,N,224.2